Reaction thermochemistry, computed (isolated molecules, 298.15 K, ±0.5 kcal/mol):

reaction	ΔH (kcal/mol)
O=[N+]([O-])CC=CO + hydrogen bromide (Br) → O=[N+]([O-])CC(Br)CO	-9.8
O=[N+]([O-])CC=CO + hydrogen chloride (Cl) → O=[N+]([O-])CC(Cl)CO	-8.7
O=[N+]([O-])CC=CO + methane (C) → CC=CO + nitromethane (C[N+](=O)[O-])	6.3
O=[N+]([O-])CC=CO + bromine (BrBr) → O=[N+]([O-])CC(Br)C(O)Br	-23.1